## Vibrations, computed (gas phase, harmonic)

### CCO[C@H]1CCC[C@H]2CCC[C@@H]21, C11H20O

Frequencies (harmonic, cm-1): 42, 67, 70, 100, 157, 171, 240, 259, 280, 311, 326, 403, 438, 452, 517, 547, 600, 635, 767, 823, 832, 856, 870, 891, 915, 918, 936, 959, 988, 1021, 1043, 1053, 1078, 1097, 1118, 1134, 1146, 1148, 1165, 1177, 1188, 1213, 1219, 1241, 1269, 1274, 1290, 1301, 1307, 1320, 1326, 1340, 1346, 1351, 1375, 1376, 1387, 1401, 1408, 1418, 1445, 1490, 1492, 1492, 1494, 1501, 1504, 1509, 1521, 1533, 2943, 2972, 2985, 2996, 3016, 3021, 3024, 3031, 3036, 3037, 3048, 3064, 3070, 3078, 3086, 3089, 3106, 3121, 3128, 3134
Zero-point energy: 185.7 kcal/mol
Entropy at 298.15 K (vibrations below 60 cm^-1 counted as 60): 455.5 J/(mol K)
Rotational constants (GHz): 1.416, 0.630, 0.457

### CCO[C@H]1CCC[C@@H]2CCC[C@H]21, C11H20O

Frequencies (harmonic, cm-1): 30, 57, 67, 99, 170, 176, 240, 266, 282, 331, 344, 386, 440, 452, 548, 583, 621, 703, 768, 798, 824, 847, 868, 884, 914, 917, 926, 954, 978, 1016, 1029, 1051, 1064, 1085, 1100, 1124, 1134, 1146, 1158, 1186, 1190, 1209, 1225, 1239, 1265, 1281, 1286, 1307, 1316, 1324, 1327, 1334, 1346, 1364, 1371, 1387, 1391, 1406, 1412, 1415, 1443, 1488, 1489, 1492, 1494, 1501, 1503, 1508, 1522, 1533, 2970, 2985, 2990, 3004, 3018, 3022, 3032, 3034, 3036, 3047, 3054, 3065, 3066, 3079, 3085, 3087, 3099, 3116, 3127, 3133
Zero-point energy: 185.8 kcal/mol
Entropy at 298.15 K (vibrations below 60 cm^-1 counted as 60): 453.5 J/(mol K)
Rotational constants (GHz): 1.311, 0.704, 0.544

### CC(=O)N[C@H]1CCCCCC[C@H]1/C=N/OC(C)C, C14H26N2O2

Frequencies (harmonic, cm-1): 23, 31, 43, 50, 62, 80, 84, 94, 126, 134, 180, 190, 207, 215, 228, 257, 270, 289, 314, 324, 352, 364, 389, 428, 438, 456, 469, 496, 508, 548, 569, 632, 639, 655, 739, 754, 821, 849, 878, 888, 901, 934, 935, 952, 961, 966, 975, 1006, 1009, 1021, 1031, 1040, 1060, 1085, 1112, 1117, 1138, 1156, 1161, 1176, 1179, 1195, 1208, 1232, 1248, 1277, 1282, 1292, 1304, 1311, 1330, 1352, 1361, 1373, 1377, 1380, 1383, 1389, 1395, 1404, 1405, 1410, 1410, 1422, 1430, 1480, 1482, 1488, 1488, 1492, 1492, 1493, 1496, 1501, 1513, 1514, 1518, 1554, 1674, 1732, 3013, 3022, 3026, 3029, 3031, 3038, 3045, 3046, 3048, 3050, 3054, 3063, 3067, 3071, 3075, 3084, 3097, 3100, 3107, 3118, 3127, 3128, 3137, 3140, 3144, 3614
Zero-point energy: 246.7 kcal/mol
Entropy at 298.15 K (vibrations below 60 cm^-1 counted as 60): 616.2 J/(mol K)
Rotational constants (GHz): 0.567, 0.237, 0.181